Computed conformers (gas phase, atoms numbered as in the SMILES, hydrogens last, ±0.004 eV)

C[C@@]1(C(=O)C[C@]2(Br)CCC[C@@H](F)C2)CN1:

{"conformer": "1", "shape": "C1-C2-C3-O4 -160°; C2-C3-C5-C6 107°; C3-C5-C6-Br7 -61°; C5 on C6 equatorial; Br7 on C6 axial; F12 on C11 axial; hydrogen bond N15-H···O4 2.21 Å", "energy_above_the_lowest_ev": 0.000}
{"conformer": "2", "shape": "C1-C2-C3-O4 25°; C2-C3-C5-C6 117°; C3-C5-C6-Br7 -56°; C5 on C6 axial; Br7 on C6 equatorial; F12 on C11 equatorial", "energy_above_the_lowest_ev": 0.034}
{"conformer": "3", "shape": "C1-C2-C3-O4 21°; C2-C3-C5-C6 -168°; C3-C5-C6-Br7 176°; C5 on C6 equatorial; Br7 on C6 axial; F12 on C11 axial", "energy_above_the_lowest_ev": 0.053}
{"conformer": "4", "shape": "C1-C2-C3-O4 13°; C2-C3-C5-C6 113°; C3-C5-C6-Br7 -173°; C5 on C6 equatorial; Br7 on C6 axial; F12 on C11 axial", "energy_above_the_lowest_ev": 0.079}
{"conformer": "5", "shape": "C1-C2-C3-O4 -164°; C2-C3-C5-C6 100°; C3-C5-C6-Br7 171°; C5 on C6 axial; Br7 on C6 equatorial; F12 on C11 equatorial; hydrogen bond N15-H···O4 2.22 Å", "energy_above_the_lowest_ev": 0.129}

C[C@@]1(C(=O)C[C@]2(Br)CCC[C@H](F)C2)CN1:

{"conformer": "1", "shape": "C1-C2-C3-O4 -157°; C2-C3-C5-C6 175°; C3-C5-C6-Br7 -178°; C5 on C6 equatorial; Br7 on C6 axial; F12 on C11 equatorial; hydrogen bond N15-H···O4 2.21 Å", "energy_above_the_lowest_ev": 0.000}
{"conformer": "2", "shape": "C1-C2-C3-O4 -163°; C2-C3-C5-C6 -124°; C3-C5-C6-Br7 58°; C5 on C6 axial; Br7 on C6 equatorial; F12 on C11 axial; hydrogen bond N15-H···O4 2.20 Å", "energy_above_the_lowest_ev": 0.069}
{"conformer": "3", "shape": "C1-C2-C3-O4 -159°; C2-C3-C5-C6 -173°; C3-C5-C6-Br7 63°; C5 on C6 equatorial; Br7 on C6 axial; F12 on C11 equatorial; hydrogen bond N15-H···O4 2.21 Å", "energy_above_the_lowest_ev": 0.069}
{"conformer": "4", "shape": "C1-C2-C3-O4 -159°; C2-C3-C5-C6 -120°; C3-C5-C6-Br7 172°; C5 on C6 equatorial; Br7 on C6 axial; F12 on C11 equatorial; hydrogen bond N15-H···O4 2.19 Å", "energy_above_the_lowest_ev": 0.077}
{"conformer": "5", "shape": "C1-C2-C3-O4 -159°; C2-C3-C5-C6 -177°; C3-C5-C6-Br7 64°; C5 on C6 axial; Br7 on C6 equatorial; F12 on C11 axial; hydrogen bond N15-H···O4 2.21 Å", "energy_above_the_lowest_ev": 0.092}

C[C@@]1(C(=O)NC(=O)O[C@@H]2C[C@H]2O)CCCS[C@H]1C=O:

{"conformer": "1", "shape": "C1-C2-C3-O4 106°; C2-C3-N5-C6 16°; C3-N5-C6-O7 -8°; N5-C6-O8-C9 -180°; C6-O8-C9-C10 149°; C1 on C2 equatorial; C3 on C2 axial; C18 on C17 axial", "energy_above_the_lowest_ev": 0.000}
{"conformer": "2", "shape": "C1-C2-C3-O4 53°; C2-C3-N5-C6 178°; C3-N5-C6-O7 153°; N5-C6-O8-C9 175°; C6-O8-C9-C10 -92°; C1 on C2 equatorial; C3 on C2 axial; C18 on C17 axial", "energy_above_the_lowest_ev": 0.113}
{"conformer": "3", "shape": "C1-C2-C3-O4 -79°; C2-C3-N5-C6 -178°; C3-N5-C6-O7 4°; N5-C6-O8-C9 180°; C6-O8-C9-C10 158°; C1 on C2 equatorial; C3 on C2 axial; C18 on C17 axial", "energy_above_the_lowest_ev": 0.124}
{"conformer": "4", "shape": "C1-C2-C3-O4 -170°; C2-C3-N5-C6 -179°; C3-N5-C6-O7 -11°; N5-C6-O8-C9 178°; C6-O8-C9-C10 -87°; C1 on C2 axial; C3 on C2 equatorial; C18 on C17 equatorial", "energy_above_the_lowest_ev": 0.140}
{"conformer": "5", "shape": "C1-C2-C3-O4 -174°; C2-C3-N5-C6 179°; C3-N5-C6-O7 -18°; N5-C6-O8-C9 177°; C6-O8-C9-C10 -96°; C1 on C2 axial; C3 on C2 equatorial; C18 on C17 equatorial", "energy_above_the_lowest_ev": 0.144}

C[C@@]1(C(=O)NC(F)(F)Cl)CC[C@H](C(F)F)C1:

{"conformer": "1", "shape": "C1-C2-C3-O4 3°; C2-C3-N5-C6 179°; C3-N5-C6-F7 60°; C11-C12-C13-F14 -63°", "energy_above_the_lowest_ev": 0.000}
{"conformer": "2", "shape": "C1-C2-C3-O4 130°; C2-C3-N5-C6 -166°; C3-N5-C6-F7 177°; C11-C12-C13-F14 -178°", "energy_above_the_lowest_ev": 0.037}
{"conformer": "3", "shape": "C1-C2-C3-O4 117°; C2-C3-N5-C6 173°; C3-N5-C6-F7 -179°; C11-C12-C13-F14 -178°", "energy_above_the_lowest_ev": 0.052}
{"conformer": "4", "shape": "C1-C2-C3-O4 -102°; C2-C3-N5-C6 180°; C3-N5-C6-F7 -60°; C11-C12-C13-F14 64°", "energy_above_the_lowest_ev": 0.055}
{"conformer": "5", "shape": "C1-C2-C3-O4 103°; C2-C3-N5-C6 170°; C3-N5-C6-F7 64°; C11-C12-C13-F14 -177°", "energy_above_the_lowest_ev": 0.061}

C[C@@]1(C(=O)N[C@@H]2Cc3c[nH]nc3CN2B(O)O)CC[C@@H](C(=O)O)C1:

{"conformer": "1", "shape": "C1-C2-C3-O4 -98°; C2-C3-N5-C6 -170°; C3-N5-C6-C7 -156°; C13-N14-B15-O16 24°; N14-B15-O16-H36 -176°; hydrogen bond O17-H···O4 1.88 Å", "energy_above_the_lowest_ev": 0.000}
{"conformer": "2", "shape": "C1-C2-C3-O4 89°; C2-C3-N5-C6 -177°; C3-N5-C6-C7 -135°; C13-N14-B15-O16 -161°; N14-B15-O16-H36 -179°; hydrogen bond N5-H···O16 2.11 Å", "energy_above_the_lowest_ev": 0.239}
{"conformer": "3", "shape": "C1-C2-C3-O4 -137°; C2-C3-N5-C6 170°; C3-N5-C6-C7 -70°; C13-N14-B15-O16 -179°; N14-B15-O16-H36 179°", "energy_above_the_lowest_ev": 0.425}
{"conformer": "4", "shape": "C1-C2-C3-O4 -104°; C2-C3-N5-C6 172°; C3-N5-C6-C7 -144°; C13-N14-B15-O16 2°; N14-B15-O16-H36 -10°", "energy_above_the_lowest_ev": 0.519}
{"conformer": "5", "shape": "C1-C2-C3-O4 -2°; C2-C3-N5-C6 -175°; C3-N5-C6-C7 -114°; C13-N14-B15-O16 -166°; N14-B15-O16-H36 -179°; hydrogen bond N5-H···O16 2.01 Å", "energy_above_the_lowest_ev": 0.584}

C[C@@]1(C(=O)NCOc2ncnc(CCO)c2/C=N/O)CCCO1:

{"conformer": "1", "shape": "C1-C2-C3-O4 74°; C2-C3-N5-C6 -175°; C3-N5-C6-O7 86°; N5-C6-O7-C8 -179°; C6-O7-C8-N9 -3°; hydrogen bond O15-H···N11 2.10 Å", "energy_above_the_lowest_ev": 0.000}
{"conformer": "2", "shape": "C1-C2-C3-O4 64°; C2-C3-N5-C6 175°; C3-N5-C6-O7 -86°; N5-C6-O7-C8 177°; C6-O7-C8-N9 3°; hydrogen bond O15-H···N11 2.05 Å", "energy_above_the_lowest_ev": 0.041}
{"conformer": "3", "shape": "C1-C2-C3-O4 76°; C2-C3-N5-C6 167°; C3-N5-C6-O7 -121°; N5-C6-O7-C8 73°; C6-O7-C8-N9 5°; hydrogen bond O15-H···N11 2.10 Å", "energy_above_the_lowest_ev": 0.049}
{"conformer": "4", "shape": "C1-C2-C3-O4 69°; C2-C3-N5-C6 172°; C3-N5-C6-O7 -88°; N5-C6-O7-C8 -69°; C6-O7-C8-N9 -2°", "energy_above_the_lowest_ev": 0.053}
{"conformer": "5", "shape": "C1-C2-C3-O4 73°; C2-C3-N5-C6 170°; C3-N5-C6-O7 -83°; N5-C6-O7-C8 175°; C6-O7-C8-N9 4°", "energy_above_the_lowest_ev": 0.108}